**Calculated enthalpies of isomers (gas phase, 298.15 K, ±0.9 kJ/mol)**

**C10H13NS**

isomer: relative enthalpy (kJ/mol)
- C=C[C@@H](N/C=C/C)c1cccs1: 0
- C=C[C@@H](N/C=C\C)c1cccs1: 2

**C5H9F2N**

- CC[N@@]1C[C@@H]1C(F)F: 0
- CC[N@@]1C[C@H]1C(F)F: 17

**C8H12O2**

- CC(=O)/C=C(\O)C1CCC1: 0
- CC(=O)/C=C(/O)C1CCC1: 45

**C8H11F3O2**

- C=C(COC)CO/C=C/C(F)(F)F: 0
- C=C(COC)CO/C=C\C(F)(F)F: 10

**C9H13BClFN6O6**

- CN(CNO)[C@@](N)(O[C@H](Cl)OC(=O)c1nn(C#N)cc1F)B(O)O: 0
- CN(CNO)[C@@](N)(O[C@@H](Cl)OC(=O)c1nn(C#N)cc1F)B(O)O: 6

**C7H9F3OS**

- O=C1CC[C@@H](C(F)(F)F)C[C@@H]1S: 0
- O=C1CC[C@@H](C(F)(F)F)C[C@H]1S: 1